Computed molecules in contact (gas phase, best geometry found, against the relaxed molecules far apart, from a machine-learned potential, ±0.1 kcal/mol):

pair,binding energy (kcal/mol),closest contact
CC(C)N with COC=O (methyl formate),4.3,H···O 2.32 Å
CP(C)/C=C/P with CN(C)C (trimethylamine),4.6,H···H 2.48 Å
CP(C)CCl with CC(N)=O (acetamide),5.5,H···O 2.42 Å
OC(=S)CCl with CNC (dimethylamine),15.5,H···N 1.57 Å